Calculated positions (Å), displacements from the relaxed shape (Å), forces (kcal/mol/Å, ±0.2) and work on the way back, half of force times distance (kcal/mol), distorted molecules. Atoms in the order of the SMILES, hydrogens last

C#CC/N=C\C=C/c1ccc(N)cc1:

Positions:
C1 3.506 -1.707 -3.882
C2 2.369 -1.971 -3.580
C3 0.993 -2.279 -3.188
N4 0.868 -2.472 -1.739
C5 0.786 -1.420 -1.015
C6 0.895 -0.027 -1.446
C7 0.480 1.033 -0.724
C8 -0.285 1.025 0.523
C9 -1.233 0.044 0.835
C10 -1.934 0.076 2.031
C11 -1.714 1.098 2.958
N12 -2.371 1.098 4.184
C13 -0.788 2.097 2.644
C14 -0.100 2.062 1.444
H15 4.508 -1.482 -4.148
H16 0.688 -3.206 -3.670
H17 0.332 -1.485 -3.548
H18 0.682 -1.570 -0.077
H19 1.419 0.165 -2.373
H20 0.739 2.018 -1.098
H21 -1.454 -0.735 0.119
H22 -2.666 -0.692 2.246
H23 -3.239 0.591 4.199
H24 -2.457 2.002 4.619
H25 -0.614 2.904 3.345
H26 0.606 2.851 1.215

Displacements:
C1 0.000 0.000 0.000
C2 0.000 0.000 0.000
C3 0.000 0.000 0.000
N4 0.000 0.000 0.000
C5 0.000 0.000 0.000
C6 0.000 0.000 0.000
C7 0.000 0.000 0.000
C8 0.000 0.000 0.000
C9 0.000 0.000 0.000
C10 0.000 0.000 0.000
C11 0.000 0.000 0.000
N12 0.000 0.000 0.000
C13 0.000 0.000 0.000
C14 0.000 0.000 0.000
H15 0.000 0.000 0.000
H16 0.000 0.000 0.000
H17 0.000 0.000 0.000
H18 0.015 0.020 -0.129
H19 0.000 0.000 0.000
H20 0.000 0.000 0.000
H21 0.000 0.000 0.000
H22 0.000 0.000 0.000
H23 0.000 0.000 0.000
H24 0.000 0.000 0.000
H25 0.000 0.000 0.000
H26 0.000 0.000 0.000

Forces:
C1 -0.8 -0.1 0.3
C2 0.7 0.0 -0.3
C3 0.2 0.0 0.6
N4 0.2 -1.7 -4.4
C5 15.7 25.5 -141.0
C6 0.9 0.2 -3.5
C7 -0.1 0.4 -0.1
C8 0.2 0.0 0.3
C9 -0.1 -0.2 0.1
C10 0.2 -0.1 0.0
C11 -0.4 -0.5 -0.5
N12 0.8 1.0 0.3
C13 0.0 0.6 0.5
C14 0.1 0.2 -0.3
H15 0.1 0.0 -0.1
H16 0.0 -0.1 -0.2
H17 0.1 -0.2 0.0
H18 -17.1 -23.9 148.3
H19 -0.3 0.5 0.2
H20 0.0 0.0 0.1
H21 0.0 -0.3 0.1
H22 0.2 0.2 0.0
H23 -0.6 -0.4 0.0
H24 0.0 -0.5 -0.2
H25 0.0 -0.3 -0.2
H26 0.0 -0.2 0.1

Work:
C1 0.0
C2 0.0
C3 0.0
N4 0.0
C5 0.0
C6 0.0
C7 0.0
C8 0.0
C9 0.0
C10 0.0
C11 0.0
N12 0.0
C13 0.0
C14 0.0
H15 0.0
H16 0.0
H17 0.0
H18 9.9
H19 0.0
H20 0.0
H21 0.0
H22 0.0
H23 0.0
H24 0.0
H25 0.0
H26 0.0

Sum of the work: 9.9 kcal/mol. Energy above the relaxed shape: 8.7 kcal/mol

C/C=C(/CC)C1CC1:

Positions:
C1 -2.372 0.848 -0.827
C2 -1.646 0.168 0.291
C3 -0.342 -0.134 0.340
C4 0.230 -0.894 1.508
C5 0.830 -2.235 1.092
C6 0.613 0.202 -0.760
C7 0.773 1.615 -1.247
C8 1.776 1.000 -0.393
H9 -3.200 0.225 -1.169
H10 -2.806 1.792 -0.494
H11 -1.724 1.046 -1.675
H12 -2.255 -0.121 1.143
H13 1.009 -0.294 1.985
H14 -0.554 -1.052 2.250
H15 1.647 -2.095 0.385
H16 0.077 -2.863 0.615
H17 1.222 -2.770 1.956
H18 0.732 -0.566 -1.515
H19 0.179 2.372 -0.758
H20 0.941 1.775 -2.302
H21 1.996 1.315 0.574
H22 2.780 0.696 -0.949

Displacements:
C1 0.000 0.000 0.000
C2 0.000 0.000 0.000
C3 0.000 0.000 0.000
C4 0.000 0.000 0.000
C5 0.000 0.000 0.000
C6 0.000 0.000 0.000
C7 0.000 0.000 0.000
C8 -0.091 0.027 0.050
H9 0.000 0.000 0.000
H10 0.000 0.000 0.000
H11 0.000 0.000 0.000
H12 0.000 0.000 0.000
H13 0.000 0.000 0.000
H14 0.000 0.000 0.000
H15 0.000 0.000 0.000
H16 0.000 0.000 0.000
H17 0.000 0.000 0.000
H18 0.000 0.000 0.000
H19 0.000 0.000 0.000
H20 0.000 0.000 0.000
H21 0.000 0.000 0.000
H22 0.000 0.000 0.000

Forces:
C1 -0.1 -0.4 0.0
C2 -0.3 -0.7 1.6
C3 -7.3 -1.0 -2.7
C4 0.1 0.2 -1.0
C5 -0.3 -0.4 0.1
C6 -28.8 -12.0 6.4
C7 -26.6 19.2 -5.0
C8 112.3 -34.1 -63.7
H9 -0.2 0.0 0.0
H10 0.1 0.2 -0.1
H11 0.0 0.0 0.1
H12 -0.1 0.4 -0.2
H13 0.0 0.0 0.4
H14 0.2 0.2 -0.1
H15 0.1 0.0 0.0
H16 0.1 0.2 0.2
H17 0.1 0.1 -0.3
H18 4.5 0.3 2.0
H19 -6.1 -0.3 -3.7
H20 4.5 0.4 1.8
H21 -4.4 12.5 35.0
H22 -47.9 15.3 29.4

Work:
C1 0.0
C2 0.0
C3 0.0
C4 0.0
C5 0.0
C6 0.0
C7 0.0
C8 7.2
H9 0.0
H10 0.0
H11 0.0
H12 0.0
H13 0.0
H14 0.0
H15 0.0
H16 0.0
H17 0.0
H18 0.0
H19 0.0
H20 0.0
H21 0.0
H22 0.0

Sum of the work: 7.2 kcal/mol. Energy above the relaxed shape: 7.7 kcal/mol